Computed conformers (gas phase, atoms numbered as in the SMILES, hydrogens last, ±0.004 eV)

**CO/C=C(/C)C(F)F**

conformer	shape	ΔE (eV)
1	C1-O2-C3-C4 -172°; C3-C4-C6-F7 122°	0.000
2	C1-O2-C3-C4 -160°; C3-C4-C6-F7 124°	0.000
3	C1-O2-C3-C4 9°; C3-C4-C6-F7 136°	0.197

**CO/C=C(\C)C(F)F**

conformer	shape	ΔE (eV)
1	C1-O2-C3-C4 -173°; C3-C4-C6-F7 120°	0.000
2	C1-O2-C3-C4 170°; C3-C4-C6-F7 0°	0.049
3	C1-O2-C3-C4 0°; C3-C4-C6-F7 123°	0.157
4	C1-O2-C3-C4 -12°; C3-C4-C6-F7 -121°	0.236

**CO/C=C(/C)N(C)C**

conformer	shape	ΔE (eV)
1	C1-O2-C3-C4 -146°; C3-C4-N6-C7 4°	0.000
2	C1-O2-C3-C4 178°; C3-C4-N6-C7 174°	0.032
3	C1-O2-C3-C4 -31°; C3-C4-N6-C7 146°	0.070

**CO/C=C(\C)N(C)C**

conformer	shape	ΔE (eV)
1	C1-O2-C3-C4 141°; C3-C4-N6-C7 1°	0.000
2	C1-O2-C3-C4 148°; C3-C4-N6-C7 135°	0.008

**CO/C=C(\C)O**

conformer	shape	ΔE (eV)
1	C1-O2-C3-C4 -133°; C3-C4-O6-H14 2°	0.000
2	C1-O2-C3-C4 137°; C3-C4-O6-H14 -175°	0.040
3	C1-O2-C3-C4 9°; C3-C4-O6-H14 -138°	0.240
4	C1-O2-C3-C4 -1°; C3-C4-O6-H14 0°	0.258

**CO/C=C(/C)c1ccco1**

conformer	shape	ΔE (eV)
1	C1-O2-C3-C4 -178°; C3-C4-C6-C7 -1°	0.000
2	C1-O2-C3-C4 -175°; C3-C4-C6-C7 179°	0.088
3	C1-O2-C3-C4 -30°; C3-C4-C6-C7 -48°	0.209